# Electron affinities of radicals, calculated (gas phase, 298.15 K, from a machine-learned potential, ±0.02 eV)

radical: anion; electron affinity (eV)
- COCC([NH])COC: COCC([NH-])COC; 0.967
- CN(C)CC(N)CC[NH]: CN(C)CC(N)CC[NH-]; 1.013
- COCC([NH])CC(C)C: COCC([NH-])CC(C)C; 1.065
- CSCC([NH])CC(C)C: CSCC([NH-])CC(C)C; 1.210
- CN(C)CC([NH])CCN: CN(C)CC([NH-])CCN; 1.211
- CSCC(N)CC[NH]: CSCC(N)CC[NH-]; 1.220
- CN(C)CC([NH])CC=O: CN(C)CC([NH-])CC=O; 1.327
- CSCC([NH])CCN: CSCC([NH-])CCN; 1.372
- CN(C)CC([NH])CCO: CN(C)CC([NH-])CCO; 1.539
- COCC([NH])C[N+](=O)[O-]: COCC([NH-])C[N+](=O)[O-]; 1.627
- COCC(N)[CH]C(N)=O: COCC(N)[CH-]C(N)=O; 1.688
- CN(C)CC(N)[CH]C=O: CN(C)CC(N)[CH-]C=O; 1.931
- CS(=O)(=O)CC([NH])CF: CS(=O)(=O)CC([NH-])CF; 1.942
- CSCC(N)[CH]C(=O)O: CSCC(N)[CH-]C(=O)O; 2.071
- CN(C)CC(N)CC[O]: CN(C)CC(N)CC[O-]; 2.102
- CN(C)CC(N)C[S]: CN(C)CC(N)C[S-]; 2.240
- CS(=O)(=O)[CH]C(N)CF: CS(=O)(=O)[CH-]C(N)CF; 2.339
- [CH2]S(=O)(=O)CC(N)CF: [CH2-]S(=O)(=O)CC(N)CF; 2.442
- COCC(N)CC([NH])=O: COCC(N)CC([NH-])=O; 3.079
- CSCC(N)CC([O])=O: CSCC(N)CC(=O)[O-]; 3.724